Conformers (computed, gas phase, atoms numbered as in the SMILES, hydrogens last, from a machine-learned potential, ±0.1 kcal/mol)

C=C(C)/C(CC(=O)OC)=N\O

conformer  shape                                                                                        energy above the lowest (kcal/mol)
1          C1-C2-C4-C5 56°; C2-C4-C5-C6 61°; C4-C5-C6-O7 15°; C5-C6-O8-C9 -178°; C4-N10-O11-H22 180°    0.00
2          C1-C2-C4-C5 41°; C2-C4-C5-C6 53°; C4-C5-C6-O7 -143°; C5-C6-O8-C9 180°; C4-N10-O11-H22 -180°  0.58
3          C1-C2-C4-C5 -77°; C2-C4-C5-C6 75°; C4-C5-C6-O7 18°; C5-C6-O8-C9 -177°; C4-N10-O11-H22 -179°  1.17

c1cc2c(c(SCc3nnn[nH]3)c1)CCCCCC2

conformer  shape                                                  energy above the lowest (kcal/mol)
1          C4-C5-S6-C7 120°; C5-S6-C7-C8 -58°; S6-C7-C8-N9 -102°  0.00
2          C4-C5-S6-C7 73°; C5-S6-C7-C8 62°; S6-C7-C8-N9 122°     2.03
3          C4-C5-S6-C7 179°; C5-S6-C7-C8 -69°; S6-C7-C8-N9 159°   5.80
4          C4-C5-S6-C7 133°; C5-S6-C7-C8 -56°; S6-C7-C8-N9 151°   6.20
5          C4-C5-S6-C7 101°; C5-S6-C7-C8 -64°; S6-C7-C8-N9 -104°  6.32

C[Si](C)(C)C[C@@H](CC(=O)O)N=O

conformer  shape                                                                                          energy above the lowest (kcal/mol)
1          C1-Si2-C5-C6 68°; Si2-C5-C6-C7 86°; C5-C6-C7-C8 -172°; C6-C7-C8-O9 4°; C7-C8-O10-H27 180°      0.00
2          C1-Si2-C5-C6 80°; Si2-C5-C6-C7 176°; C5-C6-C7-C8 -176°; C6-C7-C8-O9 6°; C7-C8-O10-H27 -179°    0.16
3          C1-Si2-C5-C6 65°; Si2-C5-C6-C7 169°; C5-C6-C7-C8 -66°; C6-C7-C8-O9 109°; C7-C8-O10-H27 179°    0.90
4          C1-Si2-C5-C6 -40°; Si2-C5-C6-C7 -56°; C5-C6-C7-C8 -62°; C6-C7-C8-O9 129°; C7-C8-O10-H27 -178°  0.99
5          C1-Si2-C5-C6 75°; Si2-C5-C6-C7 -47°; C5-C6-C7-C8 -62°; C6-C7-C8-O9 -10°; C7-C8-O10-H27 179°    1.13